# Conformers of C#C[C@@H](O)C(C)(C)C[Si@@](C)(CN)n1cncn1, computed (isolated molecules, atoms numbered as in the SMILES, hydrogens last, ±0.1 kcal/mol)

conformer: shape | relative energy (kcal/mol)
- 1: C2-C3-O4-H20 56°; C2-C3-C5-C6 -53°; C3-C5-C8-Si9 51°; C5-C8-Si9-C10 -102°; C8-Si9-C11-N12 -81°; hydrogen bond O4-H···N12 1.84 Å | 0.00
- 2: C2-C3-O4-H20 -124°; C2-C3-C5-C6 -63°; C3-C5-C8-Si9 61°; C5-C8-Si9-C10 31°; C8-Si9-C11-N12 178°; hydrogen bond O4-H···N17 1.81 Å | 1.71
- 3: C2-C3-O4-H20 49°; C2-C3-C5-C6 50°; C3-C5-C8-Si9 65°; C5-C8-Si9-C10 47°; C8-Si9-C11-N12 52°; hydrogen bond O4-H···N17 1.96 Å | 2.50
- 4: C2-C3-O4-H20 -46°; C2-C3-C5-C6 -61°; C3-C5-C8-Si9 56°; C5-C8-Si9-C10 -93°; C8-Si9-C11-N12 162° | 3.91
- 5: C2-C3-O4-H20 47°; C2-C3-C5-C6 -60°; C3-C5-C8-Si9 -60°; C5-C8-Si9-C10 -61°; C8-Si9-C11-N12 48°; hydrogen bond N12-H···O4 2.16 Å | 4.30